**Computed acidities of COC(=O)c1nc(S(C)(=O)=O)c[nH]1 (gas phase, 298.15 K, from a machine-learned potential, ±0.02 eV)**

ion formed: atom, deprotonation enthalpy (eV)
COC(=O)c1nc(S(C)(=O)=O)c[n-]1: N, 14.114
[CH2-]S(=O)(=O)c1c[nH]c(C(=O)OC)n1: C, 15.793